Electron affinities of radicals, computed (gas phase, 298.15 K, ±0.6 kcal/mol)

radical: anion | electron affinity (kcal/mol)
- [C]#CC1C=CC(c2ccc(N)cc2)C=C1: [C-]#CC1C=CC(c2ccc(N)cc2)C=C1 | 72.5
- C#CC1C=CC(c2ccc([NH])cc2)C=C1: C#CC1C=CC(c2ccc([NH-])cc2)C=C1 | 40.3
- [CH2]C(=O)NCc1onnc1C(C)C: [CH2-]C(=O)NCc1onnc1C(C)C | 48.6
- CC(=O)[N]Cc1onnc1C(C)C: CC(=O)[N-]Cc1onnc1C(C)C | 77.5